Relaxed molecules: calculated positions (Å); atoms in the order of the SMILES, hydrogens last

COC(C)(OC)N(C)C:

{"atoms": ["C", "O", "C", "C", "O", "C", "N", "C", "C", "H", "H", "H", "H", "H", "H", "H", "H", "H", "H", "H", "H", "H", "H", "H"],
 "positions": [[2.307, 1.134, -0.081], [1.438, 0.065, 0.241], [0.102, 0.243, -0.165], [-0.009, 0.521, -1.657], [-0.47, 1.362, 0.46], [-0.452, 1.324, 1.882], [-0.57, -0.963, 0.284], [-1.995, -0.96, 0.003], [0.039, -2.201, -0.17], [3.205, 0.985, 0.511], [1.861, 2.097, 0.173], [2.577, 1.13, -1.138], [0.487, -0.266, -2.222], [-1.056, 0.567, -1.946], [0.445, 1.478, -1.901], [0.565, 1.217, 2.257], [-1.053, 0.501, 2.264], [-0.868, 2.273, 2.207], [-2.429, -0.007, 0.29], [-2.464, -1.748, 0.59], [-2.225, -1.146, -1.055], [-0.056, -2.352, -1.254], [-0.466, -3.029, 0.325], [1.089, -2.222, 0.099]]}

Bonds of each atom but hydrogen, with their lengths:
C1: O2 1.415, H10 1.086, H11 1.091, H12 1.091
O2: C1 1.415, C3 1.408
C3: O2 1.408, C4 1.522, O5 1.404, N7 1.452
C4: C3 1.522, H13 1.088, H14 1.087, H15 1.087
O5: C3 1.404, C6 1.423
C6: O5 1.423, H16 1.089, H17 1.088, H18 1.086
N7: C3 1.452, C8 1.452, C9 1.452
C8: N7 1.452, H19 1.086, H20 1.089, H21 1.099
C9: N7 1.452, H22 1.099, H23 1.089, H24 1.084

Angles: C1–O2–C3 115°, O2–C3–C4 112°, O2–C3–O5 111°, O2–C3–N7 104°, C4–C3–O5 105°, C4–C3–N7 115°, O5–C3–N7 110°, C3–O5–C6 115°, C3–N7–C8 113°, C3–N7–C9 115°, C8–N7–C9 111°

CCC[C@H](N)Br:

{"atoms": ["C", "C", "C", "C", "N", "Br", "H", "H", "H", "H", "H", "H", "H", "H", "H", "H"],
 "positions": [[-1.246, -1.852, 0.829], [-0.134, -1.196, 0.023], [-0.134, 0.313, 0.198], [0.984, 1.038, -0.517], [1.035, 2.405, -0.179], [0.751, 0.752, -2.517], [-1.234, -2.934, 0.714], [-1.149, -1.626, 1.89], [-2.222, -1.492, 0.502], [-0.245, -1.442, -1.033], [0.834, -1.593, 0.339], [-0.022, 0.557, 1.258], [-1.09, 0.731, -0.128], [1.949, 0.572, -0.35], [0.156, 2.87, -0.359], [1.768, 2.895, -0.669]]}

Bonds of each atom but hydrogen, with their lengths:
C1: C2 1.522, H7 1.088, H8 1.089, H9 1.090
C2: C1 1.522, C3 1.519, H10 1.090, H11 1.093
C3: C2 1.519, C4 1.512, H12 1.093, H13 1.093
C4: C3 1.512, N5 1.409, Br6 2.034, H14 1.085
N5: C4 1.409, H15 1.011, H16 1.009
Br6: C4 2.034

Angles: C1–C2–C3 112°, C2–C3–C4 115°, C3–C4–N5 112°, C3–C4–Br6 108°, N5–C4–Br6 112°

CP(C)CN(C=O)Cc1ccc([N+](=O)[O-])cc1:

{"atoms": ["C", "P", "C", "C", "N", "C", "O", "C", "C", "C", "C", "C", "N", "O", "O", "C", "C", "H", "H", "H", "H", "H", "H", "H", "H", "H", "H", "H", "H", "H", "H", "H"],
 "positions": [[-0.9, -3.999, -0.485], [-0.148, -2.565, -1.347], [1.547, -3.211, -1.625], [0.246, -1.535, 0.149], [-0.929, -0.903, 0.716], [-1.376, -1.217, 1.959], [-2.299, -0.669, 2.528], [-1.555, 0.182, -0.021], [-0.724, 1.438, 0.027], [-0.144, 1.955, -1.128], [0.642, 3.101, -1.079], [0.835, 3.71, 0.149], [1.669, 4.918, 0.215], [1.828, 5.437, 1.31], [2.154, 5.327, -0.829], [0.27, 3.222, 1.319], [-0.512, 2.08, 1.25], [-1.856, -3.702, -0.052], [-1.095, -4.794, -1.204], [-0.254, -4.385, 0.305], [1.516, -3.981, -2.394], [1.975, -3.638, -0.716], [2.191, -2.408, -1.98], [0.708, -2.16, 0.917], [0.973, -0.769, -0.136], [-0.806, -2.043, 2.41], [-2.527, 0.351, 0.44], [-1.7, -0.134, -1.054], [-0.307, 1.459, -2.076], [1.101, 3.517, -1.961], [0.445, 3.738, 2.251], [-0.97, 1.679, 2.144]]}

Bonds of each atom but hydrogen, with their lengths:
C1: P2 1.834, H18 1.091, H19 1.090, H20 1.091
P2: C1 1.834, C3 1.835, C4 1.859
C3: P2 1.835, H21 1.089, H22 1.092, H23 1.089
C4: P2 1.859, N5 1.450, H24 1.093, H25 1.094
N5: C4 1.450, C6 1.358, C8 1.453
C6: N5 1.358, O7 1.215, H26 1.100
O7: C6 1.215
C8: N5 1.453, C9 1.507, H27 1.089, H28 1.090
C9: C8 1.507, C10 1.392, C17 1.397
C10: C9 1.392, C11 1.391, H29 1.082
C11: C10 1.391, C12 1.384, H30 1.078
C12: C11 1.384, N13 1.469, C16 1.388
N13: C12 1.469, O14 1.222, O15 1.222
O14: N13 1.222
O15: N13 1.222
C16: C12 1.388, C17 1.386, H31 1.080
C17: C9 1.397, C16 1.386, H32 1.082

Angles: C1–P2–C3 100°, C1–P2–C4 98°, C3–P2–C4 97°, P2–C4–N5 113°, C4–N5–C6 122°, C4–N5–C8 118°, C6–N5–C8 120°, N5–C6–O7 125°, N5–C8–C9 112°, C8–C9–C10 121°, C8–C9–C17 120°, C10–C9–C17 119°, C9–C10–C11 121°, C10–C11–C12 118°, C11–C12–N13 119°, C11–C12–C16 122°, N13–C12–C16 119°, C12–N13–O14 118°, C12–N13–O15 118°, O14–N13–O15 125°, C12–C16–C17 119°, C9–C17–C16 121°